## Acidities, calculated (gas phase, 298.15 K, ±2 kJ/mol)

### O=C1CC(C(F)F)N1

{"ion_formed": "O=C1CC(C(F)F)[N-]1", "atom": "N", "deprotonation_enthalpy_kj_per_mol": 1460.1}
{"ion_formed": "O=C1[CH-]C(C(F)F)N1", "atom": "C", "deprotonation_enthalpy_kj_per_mol": 1520.8}

### O=[N+]([O-])C1CCN(F)C1

{"ion_formed": "O=[N+]([O-])[C-]1CCN(F)C1", "atom": "C", "deprotonation_enthalpy_kj_per_mol": 1461.9}

### ON=Cc1ccccn1

{"ion_formed": "[O-]N=Cc1ccccn1", "atom": "O", "deprotonation_enthalpy_kj_per_mol": 1465.2}

### CC#CC=NOC(C)=O

{"ion_formed": "[CH2-]C(=O)ON=CC#CC", "atom": "C", "deprotonation_enthalpy_kj_per_mol": 1529.4}